## Isomers, calculated (isolated molecules, 298.15 K, ±0.3 kcal/mol)

### C12H14O

{"isomer": "C=C(/C=C\\C)c1ccc(OC)cc1", "enthalpy_above_the_lowest_of_these_kcal_per_mol": 2.3}
{"isomer": "C=C(/C=C/C)c1ccc(OC)cc1", "enthalpy_above_the_lowest_of_these_kcal_per_mol": 0.0}

### C15H17N5OS

{"isomer": "CC(=O)c1nnc2c(C)cnc(S[C@H]3C[C@H]4CCN[C@H]43)c2n1", "enthalpy_above_the_lowest_of_these_kcal_per_mol": 0.1}
{"isomer": "CC(=O)c1nnc2c(C)cnc(S[C@H]3C[C@@H]4CCN[C@@H]43)c2n1", "enthalpy_above_the_lowest_of_these_kcal_per_mol": 0.0}